# Conformers (computed, gas phase, atoms numbered as in the SMILES, hydrogens last, machine-learned potential, ±0.1 kcal/mol)

## O=C(CN1CCCC1)c1oncc1O[C@@]12CCOC[C@H]1SCN2

conformer	shape	relative energy (kcal/mol)
1	O1-C2-C3-N4 91°; C2-C3-N4-C5 -86°; O1-C2-C9-O10 152°; C12-C13-O14-C15 111°; C13-O14-C15-C16 126°; O14 on C15 axial; N23 on C15 equatorial; S21 on C20 equatorial; hydrogen bond N23-H···N4 2.25 Å	0.00
2	O1-C2-C3-N4 5°; C2-C3-N4-C5 -70°; O1-C2-C9-O10 1°; C12-C13-O14-C15 15°; C13-O14-C15-C16 66°; O14 on C15 axial; N23 on C15 equatorial; S21 on C20 equatorial	1.27
3	O1-C2-C3-N4 -113°; C2-C3-N4-C5 60°; O1-C2-C9-O10 10°; C12-C13-O14-C15 19°; C13-O14-C15-C16 65°; O14 on C15 axial; N23 on C15 equatorial; S21 on C20 equatorial	1.82
4	O1-C2-C3-N4 -107°; C2-C3-N4-C5 -170°; O1-C2-C9-O10 -151°; C12-C13-O14-C15 -26°; C13-O14-C15-C16 90°; O14 on C15 axial; N23 on C15 equatorial; S21 on C20 equatorial	1.91
5	O1-C2-C3-N4 -7°; C2-C3-N4-C5 76°; O1-C2-C9-O10 -177°; C12-C13-O14-C15 47°; C13-O14-C15-C16 58°; O14 on C15 axial; N23 on C15 equatorial; S21 on C20 equatorial	3.39

## O=C(C/N=C/c1ccc2ncncc2c1)Sc1nccnn1

conformer	shape	relative energy (kcal/mol)
1	O1-C2-C3-N4 142°; C2-C3-N4-C5 144°; N4-C5-C6-C7 2°; O1-C2-S16-C17 162°; C2-S16-C17-N18 140°	0.00
2	O1-C2-C3-N4 138°; C2-C3-N4-C5 -123°; N4-C5-C6-C7 169°; O1-C2-S16-C17 167°; C2-S16-C17-N18 -51°	0.46
3	O1-C2-C3-N4 141°; C2-C3-N4-C5 142°; N4-C5-C6-C7 -180°; O1-C2-S16-C17 162°; C2-S16-C17-N18 139°	0.63
4	O1-C2-C3-N4 137°; C2-C3-N4-C5 -125°; N4-C5-C6-C7 166°; O1-C2-S16-C17 164°; C2-S16-C17-N18 137°	1.00